**Calculated isomers (gas phase, 298.15 K)**

**C10H13N3O3 (±0.7 kcal/mol)**

| isomer | enthalpy above the lowest of these (kcal/mol) |
| --- | --- |
| O=C(Nc1ccccc1)N1CO[C@H](NO)C1 | 0.0 |
| O=[N+]([O-])[C@H]1CCNc2ccc(CCO)nc21 | 23.9 |

**C10H15BrNP (±0.6 kcal/mol)**

| isomer | enthalpy above the lowest of these (kcal/mol) |
| --- | --- |
| CP(C)C[C@H](Br)c1ccc(N)cc1 | 0.0 |
| Cc1cc(Br)cc(N(C)P(C)C)c1 | 4.8 |
| CP(C)[C@H](Br)CCc1ccncc1 | 7.2 |
| CP(C)CC[C@H](Br)c1ccncc1 | 8.0 |

**C7H13N5O2 (±0.2 kcal/mol)**

| isomer | enthalpy above the lowest of these (kcal/mol) |
| --- | --- |
| CN[C@H]1CN[C@@H](OC)N1C(=O)NC#N | 0.0 |
| CN[C@H]1CN[C@H](OC)N1C(=O)NC#N | 0.4 |

**C10H11NO2 (±0.6 kcal/mol)**

| isomer | enthalpy above the lowest of these (kcal/mol) |
| --- | --- |
| O=C(O)[C@H]1N[C@@H]1Cc1ccccc1 | 0.0 |
| Cc1ccc([C@H]2O[C@@H]2C(N)=O)cc1 | 0.1 |
| C=C[C@H](OC(C)=O)c1ccncc1 | 3.2 |
| CC(=O)N[C@H]1O[C@H]1c1ccccc1 | 4.7 |
| C=CCOC(=O)Cc1ccncc1 | 6.4 |
| Nc1ccc(C(=C=O)CCO)cc1 | 12.1 |
| CC(=O)[C@H]1O[C@@H]1c1ccc(N)cc1 | 14.8 |
| C=C(/C=C/c1ccco1)NC(C)=O | 15.8 |
| CC(=O)C[C@H]1O[C@H]1c1ccncc1 | 20.9 |
| C=C[C@H](OC=N)Oc1ccccc1 | 23.1 |
| Nc1ccc([C@H]2O[C@@H]2[C@@H]2CO2)cc1 | 43.7 |
| C=CC/C(=N\O)Oc1ccccc1 | 49.7 |